# Calculated geometry (gas phase, Å, at the energy minimum)

## CSc1ncc(O)n1C(C)C, C7H12N2OS

Rotational constants (GHz): 1.479, 0.760, 0.565

23
C7H12N2OS
C 0.320 2.012 -3.199
S -0.037 1.989 -1.437
C 0.178 0.271 -1.176
N 0.495 -0.612 -2.086
C 0.554 -1.823 -1.413
C 0.266 -1.623 -0.099
O 0.183 -2.442 0.983
N 0.021 -0.281 0.070
C -0.326 0.421 1.306
C -1.658 -0.068 1.853
C 0.803 0.322 2.322
H 0.243 3.053 -3.502
H -0.402 1.405 -3.736
H 1.321 1.635 -3.382
H 0.796 -2.743 -1.915
H 0.404 -3.329 0.694
H -0.435 1.465 1.011
H -1.592 -1.113 2.150
H -1.936 0.523 2.724
H -2.439 0.034 1.102
H 0.562 0.925 3.196
H 1.734 0.690 1.894
H 0.946 -0.708 2.640

## CSc1ncc(Oc2cnc[nH]2)c2cncnc12, C11H9N5OS

Rotational constants (GHz): 0.638, 0.246, 0.185

27
C11H9N5OS
C -3.838 0.813 2.056
S -2.953 -0.713 2.399
C -1.555 -0.463 1.379
N -1.434 0.618 0.653
C -0.328 0.788 -0.129
C 0.680 -0.131 -0.193
O 1.819 -0.012 -0.959
C 1.900 1.084 -1.762
C 2.490 2.300 -1.598
N 2.317 3.052 -2.741
C 1.636 2.296 -3.564
N 1.350 1.080 -3.019
C 0.583 -1.313 0.581
C 1.545 -2.347 0.620
N 1.388 -3.419 1.362
C 0.247 -3.483 2.095
N -0.717 -2.593 2.147
C -0.552 -1.491 1.382
H -3.246 1.673 2.354
H -4.081 0.888 1.001
H -4.748 0.761 2.648
H -0.288 1.705 -0.699
H 3.020 2.669 -0.739
H 1.327 2.566 -4.559
H 0.859 0.315 -3.446
H 2.449 -2.273 0.028
H 0.129 -4.371 2.702

## CSc1ncc([P@@](C)CC(C)(C)C)s1, C10H18NPS2

Rotational constants (GHz): 0.913, 0.249, 0.229

32
C10H18NPS2
C -1.700 -3.076 -4.517
S -2.387 -2.970 -2.857
C -1.592 -1.513 -2.328
N -0.750 -0.821 -3.041
C -0.315 0.267 -2.321
C -0.810 0.424 -1.058
P -0.401 1.773 0.074
C -2.095 2.360 0.484
C -0.068 0.861 1.652
C 1.377 0.399 1.895
C 1.866 -0.496 0.759
C 2.300 1.610 2.025
C 1.402 -0.391 3.203
S -1.907 -0.884 -0.744
H -2.135 -3.968 -4.960
H -0.620 -3.165 -4.470
H -1.972 -2.196 -5.091
H 0.396 0.943 -2.772
H -2.570 2.743 -0.417
H -2.716 1.568 0.904
H -2.021 3.172 1.207
H -0.350 1.556 2.450
H -0.749 0.007 1.724
H 1.201 -1.349 0.613
H 2.864 -0.875 0.982
H 1.920 0.053 -0.183
H 1.985 2.250 2.851
H 3.323 1.286 2.220
H 2.299 2.206 1.113
H 1.039 0.218 4.032
H 2.417 -0.714 3.438
H 0.771 -1.279 3.133

## CSc1ncc2c(n1)[C@@H](O[C@@H](C)C(C)(C)C)CNC2, C14H23N3OS

Rotational constants (GHz): 0.459, 0.241, 0.169

42
C14H23N3OS
C -1.970 -5.178 1.340
S -1.841 -3.398 1.551
C -0.861 -2.968 0.164
N -0.440 -3.922 -0.666
C 0.304 -3.497 -1.689
C 0.636 -2.167 -1.894
C 0.137 -1.262 -0.954
N -0.618 -1.659 0.068
C 0.420 0.225 -1.069
O 0.844 0.784 0.151
C -0.182 1.213 1.062
C 0.147 0.595 2.407
C -0.268 2.752 1.060
C 1.051 3.381 1.500
C -0.602 3.235 -0.351
C -1.392 3.198 1.996
C 1.530 0.470 -2.078
N 1.252 -0.298 -3.283
C 1.485 -1.715 -3.048
H -2.459 -5.416 0.401
H -2.573 -5.529 2.174
H -0.989 -5.641 1.368
H 0.648 -4.262 -2.377
H -0.497 0.707 -1.425
H -1.142 0.819 0.720
H -0.570 0.894 3.170
H 1.145 0.890 2.728
H 0.118 -0.487 2.313
H 1.874 3.022 0.881
H 0.996 4.466 1.404
H 1.278 3.151 2.541
H -0.712 4.320 -0.360
H 0.188 2.975 -1.055
H -1.540 2.802 -0.705
H -2.334 2.707 1.740
H -1.164 2.977 3.037
H -1.542 4.275 1.910
H 2.484 0.195 -1.605
H 1.567 1.530 -2.320
H 1.832 0.024 -4.044
H 2.540 -1.929 -2.819
H 1.220 -2.278 -3.943